## Calculated tautomeric equilibria (isolated molecules, 298.15 K, ±1.4 kJ/mol)

| tautomer A | tautomer B | ΔH (A to B) (kJ/mol) | ΔG (A to B) (kJ/mol) |
| --- | --- | --- | --- |
| [N-]=[N+]=CC(O)=C[SiH3] | [N-]=[N+]=CC(=O)C[SiH3] | -52.3 | -52.5 |